## Calculated geometry (isolated molecules, Å, at the energy minimum)

### OCCC/N=C\F, C4H8FNO

15
C4H8FNO
O 1.7656 -1.0967 0.7283
C 0.7017 -0.6942 1.5689
C -0.0131 0.5539 1.0741
C -0.8906 0.3080 -0.1460
N -0.0900 -0.2205 -1.2501
C -0.2360 0.2154 -2.4084
F -1.1172 1.1709 -2.7607
H 1.4119 -1.1135 -0.1680
H 1.1426 -0.5038 2.5458
H -0.0264 -1.5060 1.6893
H 0.7286 1.3222 0.8499
H -0.6526 0.9372 1.8721
H -1.6300 -0.4581 0.0953
H -1.4252 1.2144 -0.4293
H 0.3306 -0.1293 -3.2611

Rotational constants (GHz): 6.093, 1.338, 1.155

### COC[C@H]1CC[C@H](c2ccc(Cl)cc2)C1, C13H17ClO

32
C13H17ClO
C 0.7734 2.8581 -3.0046
O 0.8076 2.0270 -1.8690
C 2.0468 1.3598 -1.7496
C 2.0190 0.4774 -0.5188
C 1.8582 1.2905 0.7880
C 0.7896 0.5518 1.5945
C -0.1526 0.0281 0.5140
C -1.1895 -0.9788 0.9350
C -2.0724 -1.4891 -0.0220
C -3.0324 -2.4351 0.3060
C -3.1186 -2.8813 1.6190
Cl -4.3139 -4.0635 2.0419
C -2.2653 -2.3902 2.5930
C -1.3065 -1.4418 2.2437
C 0.8353 -0.5134 -0.5311
H 0.9101 2.2780 -3.9227
H 1.5532 3.6243 -2.9571
H -0.2000 3.3394 -3.0275
H 2.8589 2.0954 -1.6755
H 2.2255 0.7531 -2.6471
H 2.9618 -0.0720 -0.5071
H 2.7979 1.3909 1.3288
H 1.5027 2.2927 0.5463
H 1.2396 -0.2930 2.1236
H 0.2957 1.1855 2.3308
H -0.6620 0.8876 0.0673
H -2.0066 -1.1388 -1.0442
H -3.7065 -2.8266 -0.4415
H -2.3504 -2.7426 3.6104
H -0.6508 -1.0606 3.0133
H 0.3876 -0.6067 -1.5200
H 1.1645 -1.5063 -0.2178

Rotational constants (GHz): 1.415, 0.204, 0.187

### COC[C@H]1CC[C@@H](c2ccc(Cl)cc2)C1, C13H17ClO

32
C13H17ClO
C -2.1501 -1.2817 -3.0477
O -1.7652 -0.8567 -1.7615
C -2.6343 0.1418 -1.2665
C -2.1775 0.5620 0.1154
C -2.1127 -0.6271 1.1005
C -0.6274 -0.9478 1.2343
C 0.0325 0.4348 1.2000
C 1.5217 0.4176 0.9932
C 2.3832 1.0001 1.9198
C 3.7630 0.9844 1.7391
C 4.2859 0.3716 0.6117
Cl 6.0025 0.3368 0.3741
C 3.4534 -0.2172 -0.3322
C 2.0800 -0.1887 -0.1356
C -0.7518 1.1583 0.0927
H -2.1378 -0.4488 -3.7575
H -1.4395 -2.0375 -3.3701
H -3.1554 -1.7142 -3.0354
H -3.6586 -0.2507 -1.2255
H -2.6325 1.0033 -1.9478
H -2.8973 1.3025 0.4684
H -2.5123 -0.3254 2.0700
H -2.6965 -1.4782 0.7519
H -0.2978 -1.5279 0.3718
H -0.3808 -1.5045 2.1375
H -0.1724 0.9295 2.1542
H 1.9719 1.4755 2.8009
H 4.4241 1.4388 2.4619
H 3.8804 -0.6896 -1.2044
H 1.4337 -0.6464 -0.8735
H -0.7460 2.2388 0.2308
H -0.2866 0.9468 -0.8704

Rotational constants (GHz): 1.180, 0.225, 0.201

### C=CCc1cc(C2CC2)n[nH]1, C9H12N2

23
C9H12N2
C -0.2821 -1.9682 3.8290
C -0.9942 -1.4061 2.8538
C -0.8594 0.0288 2.4366
C -0.3716 0.1548 1.0281
C -0.7449 0.9735 -0.0161
C 0.1069 0.6225 -1.0872
C 0.1214 1.1901 -2.4472
C 1.4241 1.2786 -3.1997
C 0.3885 0.2839 -3.6228
N 0.9466 -0.3470 -0.7341
N 0.6367 -0.6079 0.5520
H 0.4359 -1.3938 4.4005
H -0.4062 -3.0095 4.0876
H -1.7040 -2.0040 2.2929
H -1.8244 0.5325 2.5030
H -0.1792 0.5426 3.1195
H -1.5211 1.7187 -0.0083
H -0.5864 1.9913 -2.6021
H 2.2917 0.8979 -2.6826
H 1.5864 2.1452 -3.8221
H 0.5744 -0.7523 -3.3845
H -0.1583 0.4695 -4.5346
H 1.1191 -1.3412 1.0381

Rotational constants (GHz): 4.164, 0.495, 0.469